Computed bonds broken and formed (isolated molecules, 298.15 K, bond dissociation enthalpies in kJ/mol, ±2 kJ/mol)

COC1CC(N)CCN1 + Cl → COC1CC(N)C(Cl)CN1 + [H][H]; broken C-H in COC1CC(N)CCN1 421.4, Cl-H in Cl 431.1; formed C-Cl in COC1CC(N)C(Cl)CN1 363.8, H-H in [H][H] 435.4; ΔH 852.5 - 799.2 = 53.3 kJ/mol